Calculated geometry (gas phase, Å, at the energy minimum):

45
C16H22N4S2Si
C -0.2603 -0.8184 2.6040
H -2.4455 0.4906 -1.9296
S -1.0449 -1.6101 -0.6626
N 1.1950 -2.7537 -1.5029
H -2.6494 1.8344 3.8800
H -0.4108 2.7344 -0.4086
C -1.8829 1.0223 -2.6948
C -0.5684 -2.5879 0.7925
H 0.0614 1.1294 0.1702
H -1.5043 -2.9204 1.2349
H -2.2792 -1.4332 2.3552
H 1.2748 2.2107 -0.5107
C 0.4789 -1.6347 -1.5806
H 2.2859 0.1484 -3.7882
S 0.2255 1.2234 4.4242
C 1.9643 -0.6626 -3.1484
H -0.2192 2.3437 2.3507
H -1.9391 -0.6209 3.8754
C -2.3110 0.7017 2.2210
C 1.6480 -1.9448 1.7371
H 0.5967 1.8596 -4.5946
H -1.8916 0.8768 1.2294
C 0.6955 -0.0850 3.3338
C 0.8154 -0.5143 -2.3651
H -2.0320 0.5064 -3.6447
H -2.3071 2.0239 -2.7911
H -0.7522 3.2444 3.7756
H 2.8727 -3.7508 -2.1416
C 2.3049 -2.8350 -2.2411
H 2.1025 -2.6801 1.0863
C -1.7336 -0.6033 2.8017
N 2.0087 -0.3122 3.2991
N 2.4894 -1.2704 2.5098
C 0.7212 2.2587 -3.5869
N -2.1288 1.9028 3.0157
H 1.7858 2.4126 -3.4074
C 0.2602 -1.7714 1.7356
C -0.7717 2.2721 3.2867
C 2.7193 -1.8275 -3.0969
H -0.0206 -3.4552 0.4338
H -3.3847 0.5674 2.0919
Si -0.0635 1.1565 -2.2977
C 0.2392 1.8787 -0.6013
H 0.2413 3.2388 -3.5606
H 3.6142 -1.9457 -3.6893

Structure: C[Si](C)(C)c1cccnc1SCc1cnnc2c1CCNCS2

49
C17H28N2OSi
H -0.4009 4.6705 -3.8841
H -1.7137 3.8537 -1.8221
H -2.4569 -1.8213 -1.3067
H -0.3570 1.9018 -5.3222
C 0.5906 1.6876 -4.8270
C -0.7110 -1.8529 4.4505
H -0.7761 -2.9016 -0.1970
C -1.9462 -1.2843 -0.5041
N -2.7720 0.9866 -0.4230
C 2.3114 2.1360 -2.3423
C -0.7074 1.9534 -2.0869
H -0.0621 -0.1201 -2.0491
C 0.1257 -1.4100 0.8124
C 1.5633 -1.9448 3.3469
C 0.2098 -1.2402 3.3948
H 3.1615 2.4303 -2.9599
H 3.2692 -2.1680 2.0440
C 1.4652 -2.1295 0.8596
C -1.8284 0.1666 -0.8981
C -0.7939 0.6087 -1.7215
H 0.5995 4.9280 -2.4523
H 1.3977 2.0064 -5.4886
H 2.1570 -1.6387 4.2102
H 1.3502 4.7770 -4.0389
H -1.4922 -1.1461 4.7283
H 0.6653 0.6061 -4.7043
C 0.5431 4.4032 -3.4070
H 2.3996 2.6445 -1.3813
H -2.5939 -1.3360 0.3761
H -2.3853 -3.1569 3.9042
H -1.4683 -0.8089 2.1285
C -0.6183 -1.5045 2.1400
H -0.8283 -3.9950 3.9778
H -0.1792 -2.1473 5.3544
Si 0.6961 2.5573 -3.1791
C 2.3012 -1.6657 2.0451
C -1.7066 2.7966 -1.5907
C -1.3161 -3.0570 3.7119
H 1.4082 -3.0241 3.4355
H 2.4999 -0.5927 1.9556
N -0.6397 -1.9072 -0.3289
H 2.3871 1.0627 -2.1598
H 1.2863 -3.2056 0.9418
H 0.3169 -0.3444 0.6411
H 1.9828 -1.9574 -0.0843
H 0.3505 -0.1683 3.5456
C -2.7028 2.2729 -0.7779
H -3.4806 2.9143 -0.3819
O -1.1014 -2.8355 2.3143

Structure: C[Si](C)(C)c1ccnc(CN[C@@H]2CCC[C@@H]3CCO[C@@H]32)c1

49
C17H28N2OSi
C 1.9155 -1.3921 -2.1002
H -0.2974 -0.6548 1.1116
C -1.9227 1.5709 -0.6799
C 0.3670 2.4167 -1.0850
H -2.5947 -0.9808 0.8313
H 4.1070 -4.1783 0.4965
C 2.6074 -1.7490 2.0584
H 5.7120 -1.5209 1.0889
H -4.8529 2.0134 1.0268
N 0.6142 0.5600 -2.6169
H -3.6579 2.7491 -1.0974
C -1.9377 1.7984 0.8314
H 2.2631 -2.3611 -2.4335
C 1.7500 0.3684 -0.5185
O -0.7345 1.3406 1.4546
C -2.3843 -0.3640 1.7047
H -3.2811 1.5615 -2.3367
H -3.9810 -0.2752 -0.7905
C 1.0994 -0.6400 -2.9379
C -3.3258 1.7191 -1.2567
C 0.9407 1.0578 -1.4167
C -4.3064 0.7526 -0.6101
H 3.9877 -3.6765 -1.1857
H 0.8207 -1.0193 -3.9138
H -1.5853 0.5370 -0.8599
H 0.8725 3.1636 -1.7000
H -2.7463 -0.8944 2.5834
Si 3.3671 -1.8286 0.3545
C 2.2656 -0.8899 -0.8443
H 1.9479 0.8227 0.4452
H 2.5268 -4.0763 -0.2792
H -2.0001 2.8730 1.0133
H 5.5193 -1.0624 -0.6056
H -5.2920 0.8523 -1.0658
C 5.0506 -1.0225 0.3783
H -3.1186 1.4545 2.5571
H 2.4686 -0.7179 2.3867
H -1.1893 2.4217 -2.3461
H -0.4935 -0.1717 2.8031
H -5.0563 0.3077 1.3755
H 1.6335 -2.2397 2.0816
N -1.0618 2.5449 -1.3480
C -4.3988 1.0288 0.8855
H 0.5691 2.6480 -0.0424
C -3.0327 1.0155 1.5607
H 4.9757 0.0261 0.6693
C 3.5067 -3.6021 -0.2094
C -0.8886 -0.0416 1.7957
H 3.2519 -2.2452 2.7859

Structure: C[Si](C)(C)c1ccnc(CN[C@@H]2CCC[C@H]3CCO[C@H]32)c1

26
C9H13N3Si
C -1.4548 0.7248 2.0071
C 1.5200 0.9879 -0.8593
Si 0.1588 -0.0533 1.4942
H -2.2697 0.3064 1.4159
H 2.5277 1.7545 -2.6026
N -1.6603 -0.8639 -1.1808
C 0.0990 -1.8995 1.7402
H -0.7138 -2.3244 1.1508
N -1.2766 -0.4255 -3.3460
H 2.5378 0.2572 2.1461
H 2.2855 1.3761 -0.2007
C 1.5831 0.6929 2.4437
C 1.6671 1.2100 -2.2369
C -2.0900 -0.9991 -2.4076
H -0.0680 -2.1498 2.7892
H -1.6620 0.5361 3.0617
H 1.0312 -2.3701 1.4251
N 0.8066 0.7916 -3.1693
H -1.4408 1.8045 1.8532
C -0.2238 0.1326 -2.6598
C 0.4283 0.2905 -0.3361
H 1.6419 1.7722 2.2958
H 1.4563 0.5127 3.5125
C -0.4761 -0.1492 -1.3079
H -1.4118 -0.4049 -4.3401
H -2.9956 -1.5103 -2.6883

Structure: C[Si](C)(C)c1ccnc2[nH]cnc12

39
C14H19N3O2Si
C 1.2821 -0.5524 0.9862
O -3.6268 1.9647 -0.5441
Si 2.9914 -0.4158 1.7924
C -2.6871 1.5521 -1.1773
H 1.0462 -2.6714 1.2022
C 0.6103 -1.7468 0.8477
H -4.9140 0.8703 -2.3864
C -2.7830 1.0246 -2.5900
C 3.4844 -2.1451 2.2984
H -4.3083 0.4355 -3.9842
H 5.2044 0.2957 0.9763
H 2.1664 0.2816 4.0189
H 2.5603 1.6813 3.0134
C 0.5045 2.8301 0.0842
O -4.0072 -1.3668 -1.1607
N 1.1878 1.8218 0.5673
H 2.7875 -2.5736 3.0202
H 3.5461 -2.8183 1.4421
C 0.6033 0.5934 0.4791
H -1.1777 -2.7548 0.1397
H 3.9157 1.2518 0.2315
C -4.1137 0.3513 -2.9135
H 4.2500 -0.3879 -0.3394
H -2.6286 1.9053 -3.2215
C 2.8781 0.6784 3.2940
C -4.1280 -1.1250 -2.5455
H -3.3355 -1.6428 -3.1008
N -1.3001 -0.7538 -0.2301
C -0.6647 0.4435 -0.1064
H 4.4691 -2.1233 2.7682
C -1.2999 1.6221 -0.5738
C -0.6670 -1.8047 0.2381
N -0.7283 2.8002 -0.4881
H -1.9410 0.3567 -2.7867
H -5.0778 -1.5628 -2.8498
H 0.9626 3.8083 0.1440
H -3.1151 -1.1214 -0.8750
H 3.8505 0.7485 3.7846
C 4.2031 0.2493 0.5447

Structure: C[Si](C)(C)c1ccnc2c(C(=O)CCCO)ncnc12